Computed positions (bohr) and forces (hartree/bohr, ±0.00018), distorted molecules. Atoms in the order of the SMILES, hydrogens last

## O=C(O)CCC(=O)NCCCO

Energy above the relaxed shape: 0.0110 hartree

{"atoms": ["O", "C", "O", "C", "C", "C", "O", "N", "C", "C", "C", "O", "H", "H", "H", "H", "H", "H", "H", "H", "H", "H", "H", "H", "H"],
 "positions": [[-0.712, 4.31, -1.842], [0.686, 4.46, -3.67], [0.145, 5.947, -5.645], [3.056, 2.913, -4.069], [3.54, 1.051, -1.878], [1.442, -0.962, -1.809], [0.587, -1.749, -3.858], [0.912, -1.924, 0.45], [-1.254, -3.596, 0.83], [-3.307, -2.352, 2.402], [-2.738, -2.202, 5.138], [-0.566, -0.636, 5.465], [-1.358, 6.812, -5.244], [2.872, 1.907, -5.854], [4.573, 4.293, -4.245], [3.532, 2.059, -0.016], [5.295, 0.093, -2.181], [1.418, -0.823, 2.0], [-0.574, -5.27, 1.725], [-1.917, -4.144, -1.028], [-3.817, -0.595, 1.602], [-4.967, -3.647, 2.181], [-2.376, -4.17, 5.876], [-4.367, -1.396, 6.235], [-0.22, -0.438, 7.225]],
 "forces": [[0.0162, 0.0043, -0.0141], [-0.0181, -0.0188, 0.0166], [0.0245, -0.0071, -0.0082], [-0.0022, 0.0028, 0.0129], [-0.0299, 0.0188, 0.0109], [0.0131, -0.0014, -0.0509], [0.0029, 0.0074, 0.0284], [-0.004, 0.0142, 0.032], [0.0106, 0.0145, -0.0042], [-0.0183, -0.0411, -0.013], [-0.0047, -0.0066, 0.0296], [0.0012, -0.0009, -0.002], [-0.0208, 0.0109, 0.0058], [0.0, 0.0003, 0.0009], [0.0045, -0.0026, -0.0012], [0.0057, -0.0065, -0.017], [0.0115, -0.0048, 0.0007], [-0.0071, -0.0172, -0.0189], [0.0026, -0.0143, 0.0099], [-0.0021, 0.0033, -0.0026], [-0.0043, 0.0218, -0.007], [0.0081, 0.0123, 0.0042], [-0.0017, 0.0185, -0.0049], [0.0125, -0.0071, -0.0107], [-0.0003, -0.0005, 0.0028]]}

## CC(=O)C[C@@H]1CC[C@@H](N)C1=O

Energy above the relaxed shape: 0.0164 hartree

{"atoms": ["C", "C", "O", "C", "C", "C", "C", "C", "N", "C", "O", "H", "H", "H", "H", "H", "H", "H", "H", "H", "H", "H", "H", "H"],
 "positions": [[-5.663, 1.801, -3.235], [-3.346, 1.027, -1.588], [-3.234, 1.609, 0.715], [-1.369, -0.414, -2.898], [0.899, -1.058, -1.19], [0.378, -2.998, 0.966], [2.432, -2.223, 2.925], [2.481, 0.605, 2.827], [4.737, 1.679, 3.938], [1.987, 1.274, 0.124], [2.456, 3.222, -0.944], [-7.123, 2.599, -1.92], [-5.026, 3.166, -4.564], [-6.411, 0.163, -4.142], [-2.176, -2.17, -3.781], [-0.648, 0.715, -4.545], [2.397, -1.828, -2.429], [0.569, -4.881, 0.363], [-1.379, -2.625, 1.754], [4.216, -3.016, 2.343], [2.083, -3.01, 4.718], [0.83, 1.372, 3.869], [6.307, 1.147, 2.906], [4.732, 3.601, 3.69]],
 "forces": [[0.0056, 0.0003, 0.0546], [-0.036, 0.0268, 0.0457], [0.0005, -0.0154, -0.0594], [0.0305, -0.0152, -0.0193], [-0.0122, -0.0139, -0.0075], [0.0447, 0.0392, -0.0076], [-0.0111, -0.0133, -0.0254], [-0.0017, 0.0169, 0.0207], [0.0203, 0.0124, -0.0083], [-0.0059, -0.0194, -0.0158], [0.0035, 0.0108, 0.0005], [0.0146, -0.005, -0.0159], [0.0014, 0.0113, -0.0136], [-0.0043, -0.0101, -0.0104], [0.0042, 0.015, 0.0096], [-0.0092, -0.0058, 0.0134], [-0.0031, 0.0043, 0.0061], [-0.0002, -0.0239, -0.0071], [-0.0354, 0.0022, 0.0128], [0.0113, 0.0008, -0.0056], [-0.0067, -0.0041, 0.0251], [0.0061, -0.0048, -0.0037], [-0.0125, -0.0015, 0.0075], [-0.0045, -0.0077, 0.0034]]}

## CC(=O)C(=O)CCC(=O)C(=O)O

Energy above the relaxed shape: 0.0458 hartree

{"atoms": ["C", "C", "O", "C", "O", "C", "C", "C", "O", "C", "O", "O", "H", "H", "H", "H", "H", "H", "H", "H"],
 "positions": [[2.392, 6.049, -1.135], [1.117, 4.585, 1.141], [0.365, 5.322, 2.855], [1.126, 1.619, 0.456], [2.077, 0.734, -1.426], [-0.154, 0.054, 2.454], [-0.216, -2.711, 1.726], [-1.843, -3.179, -0.539], [-3.318, -1.67, -1.426], [-1.658, -5.801, -1.772], [-0.292, -7.428, -0.993], [-3.18, -6.055, -3.759], [4.302, 5.382, -1.516], [2.409, 8.017, -0.562], [1.331, 5.813, -2.883], [-2.046, 0.816, 2.75], [0.849, 0.338, 4.233], [-0.969, -3.873, 3.258], [1.66, -3.455, 1.322], [-4.057, -4.455, -3.948]],
 "forces": [[-0.0099, 0.0032, 0.0215], [0.1465, -0.1317, -0.3295], [-0.1254, 0.1232, 0.2854], [-0.0058, 0.0014, 0.0136], [-0.0021, 0.0106, 0.0054], [-0.0003, -0.0061, -0.0018], [-0.0012, -0.0007, 0.0017], [0.0007, 0.0003, 0.0003], [-0.0005, 0.0001, -0.0002], [-0.0006, 0.0004, -0.0003], [0.0002, -0.0005, 0.0001], [0.0005, -0.0003, 0.0003], [-0.0016, -0.0018, 0.0043], [0.0023, 0.0039, -0.0041], [-0.0026, -0.0015, 0.0035], [-0.0004, -0.0001, -0.0001], [0.0003, -0.0001, 0.0002], [0.0001, -0.0007, -0.0001], [0.0001, 0.0002, 0.0], [-0.0002, 0.0004, -0.0001]]}

## CS[C@@H](Cl)CCN

Energy above the relaxed shape: 0.0134 hartree

{"atoms": ["C", "S", "C", "Cl", "C", "C", "N", "H", "H", "H", "H", "H", "H", "H", "H", "H", "H"],
 "positions": [[-4.19, -1.106, -3.302], [-3.682, -2.476, -0.229], [-0.407, -1.78, 0.252], [1.587, -3.521, -1.906], [0.27, 1.007, 0.119], [2.89, 1.562, 1.167], [3.018, 0.815, 3.822], [-5.857, -1.6, -3.803], [-4.085, 0.945, -3.25], [-2.831, -1.865, -4.643], [0.04, -2.514, 2.117], [0.143, 1.663, -1.83], [-1.143, 2.036, 1.221], [3.318, 3.56, 0.847], [4.285, 0.461, 0.128], [4.822, 0.829, 4.445], [2.047, 2.05, 4.911]],
 "forces": [[0.11, 0.0331, 0.0328], [0.0013, 0.0005, 0.0001], [-0.0003, 0.0, 0.0001], [0.0001, 0.0, 0.0], [-0.0002, -0.0002, 0.0], [-0.0001, -0.0005, -0.0006], [0.0, 0.0002, 0.0005], [-0.1149, -0.0342, -0.0344], [0.0019, 0.0, 0.0003], [0.0017, 0.0008, 0.0007], [0.0002, 0.0, 0.0002], [0.0, 0.0001, 0.0001], [0.0001, -0.0001, 0.0], [0.0, 0.0002, 0.0], [0.0, 0.0001, 0.0], [0.0, 0.0, -0.0001], [0.0001, 0.0, 0.0]]}

## Nc1ccc(C/C=C/OC(F)(F)F)cc1

Energy above the relaxed shape: 0.1414 hartree

{"atoms": ["N", "C", "C", "C", "C", "C", "C", "C", "O", "C", "F", "F", "F", "C", "C", "H", "H", "H", "H", "H", "H", "H", "H", "H", "H"],
 "positions": [[-1.784, 7.073, 1.681], [-0.718, 4.678, 1.626], [1.76, 4.158, 0.961], [2.638, 1.706, 1.238], [1.173, 0.113, 2.479], [2.076, -2.685, 2.525], [1.5, -4.313, 0.22], [0.481, -3.561, -1.896], [-0.044, -5.178, -3.956], [-1.176, -4.134, -6.089], [-1.5, -6.037, -7.58], [0.177, -1.925, -6.923], [-3.429, -3.399, -5.393], [-1.153, 0.447, 3.338], [-2.516, 2.949, 2.752], [-3.717, 7.143, 1.497], [-0.694, 8.297, 0.397], [2.585, 5.479, 0.099], [4.362, 1.306, 0.605], [3.971, -2.783, 2.792], [0.953, -3.765, 4.182], [2.02, -6.41, -0.074], [-0.226, -1.666, -2.029], [-2.205, -1.025, 3.773], [-4.148, 3.333, 3.715]],
 "forces": [[0.0433, 0.0579, -0.0511], [-0.0797, -0.0105, 0.0473], [-0.0812, -0.0974, 0.0515], [-0.0325, 0.0857, 0.003], [0.0253, -0.1176, 0.0024], [-0.0872, -0.0262, 0.02], [0.0183, -0.0464, -0.0108], [-0.0269, 0.0247, -0.0246], [0.0198, 0.0149, -0.0033], [0.0257, 0.0177, 0.0709], [0.0178, 0.0074, -0.0362], [-0.0319, -0.0618, 0.0021], [-0.0205, 0.0266, -0.0089], [-0.0592, 0.1443, -0.041], [0.1443, -0.0866, -0.0067], [0.0215, 0.0018, -0.0052], [-0.0434, -0.024, 0.0346], [0.0778, 0.1025, -0.0668], [0.0683, -0.0229, -0.0247], [0.0588, -0.0045, 0.0172], [0.0327, 0.0258, -0.0304], [0.0, 0.0312, 0.0261], [-0.0033, 0.0073, -0.0106], [-0.0461, -0.0673, 0.0341], [-0.0415, 0.0174, 0.0112]]}

## CC#CS

Energy above the relaxed shape: 0.0224 hartree

{"atoms": ["C", "C", "C", "S", "H", "H", "H", "H"],
 "positions": [[-2.087, 0.821, 2.068], [-0.4, 0.182, -0.099], [1.104, -0.382, -1.62], [3.23, -0.761, -4.222], [-3.751, 0.333, 1.413], [-2.05, 2.824, 2.349], [-1.278, -0.169, 3.686], [4.585, -2.59, -3.037]],
 "forces": [[0.1012, 0.0112, -0.0051], [-0.0493, 0.0258, 0.0695], [0.0782, -0.0201, -0.0921], [-0.0209, -0.0056, 0.039], [-0.0923, -0.0299, -0.0111], [0.0015, 0.0108, 0.0054], [-0.0148, 0.0009, 0.0012], [-0.0036, 0.0067, -0.0068]]}